Bond strengths of C=CC(O)=CC(=O)CCC, computed (gas phase, 298.15 K, some bonds left out, ±0.02 eV)

bond	radicals formed	bond dissociation enthalpy (eV)
C-H	C=CC(O)=[C]C(=O)CCC + hydrogen atom, [H]	5.043
C-H	[CH]=CC(O)=CC(=O)CCC + hydrogen atom, [H]	4.884
C-O	C=C[C]=CC(=O)CCC + hydroxyl radical, [OH]	4.834
C-C	[CH]=C(O)C=C + CCC[C]=O	4.747
C-H	C=[C]C(O)=CC(=O)CCC + hydrogen atom, [H]	4.621
C-H	[CH2]CCC(=O)C=C(O)C=C + hydrogen atom, [H]	4.398
C-H	C=CC(O)=CC(=O)C[CH]C + hydrogen atom, [H]	4.273
O-H	C=CC([O])=CC(=O)CCC + hydrogen atom, [H]	4.215
C-H	C=CC(O)=CC(=O)[CH]CC + hydrogen atom, [H]	3.949
C-C	[CH2]CC(=O)C=C(O)C=C + methyl radical, [CH3]	3.878
C-C	C=CC(O)=C[C]=O + [CH2]CC	3.834
C-C	[CH2]C(=O)C=C(O)C=C + ethyl radical, [CH2]C	3.596